# Conformers (computed, gas phase, atoms numbered as in the SMILES, hydrogens last, ±0.1 kcal/mol)

## NC(=O)[C@H]1CCN[C@@H](SC/C=C/c2cncs2)CC1

conformer,shape,ΔE (kcal/mol)
1,H20-N1-C2-O3 170°; N1-C2-C4-C5 43°; N7-C8-S9-C10 44°; C8-S9-C10-C11 57°; S9-C10-C11-C12 -117°,0.00
2,H20-N1-C2-O3 -172°; N1-C2-C4-C5 -176°; N7-C8-S9-C10 48°; C8-S9-C10-C11 67°; S9-C10-C11-C12 -125°,0.70
3,H20-N1-C2-O3 5°; N1-C2-C4-C5 -89°; N7-C8-S9-C10 -57°; C8-S9-C10-C11 -63°; S9-C10-C11-C12 110°,1.46
4,H20-N1-C2-O3 -2°; N1-C2-C4-C5 97°; N7-C8-S9-C10 -171°; C8-S9-C10-C11 59°; S9-C10-C11-C12 -115°,1.56
5,H20-N1-C2-O3 171°; N1-C2-C4-C5 171°; N7-C8-S9-C10 -52°; C8-S9-C10-C11 -64°; S9-C10-C11-C12 -108°,2.72

## NC(=O)[C@H]1CCN[C@@H](SC/C=C\c2cncs2)CC1

conformer,shape,ΔE (kcal/mol)
1,H20-N1-C2-O3 -175°; N1-C2-C4-C5 92°; N7-C8-S9-C10 -50°; C8-S9-C10-C11 -54°; S9-C10-C11-C12 -86°; hydrogen bond N7-H···O3 2.30 Å,0.00
2,H20-N1-C2-O3 -175°; N1-C2-C4-C5 129°; N7-C8-S9-C10 -150°; C8-S9-C10-C11 -75°; S9-C10-C11-C12 117°,0.74
3,H20-N1-C2-O3 -3°; N1-C2-C4-C5 -100°; N7-C8-S9-C10 -75°; C8-S9-C10-C11 79°; S9-C10-C11-C12 -115°,0.84
4,H20-N1-C2-O3 1°; N1-C2-C4-C5 126°; N7-C8-S9-C10 69°; C8-S9-C10-C11 -74°; S9-C10-C11-C12 -97°,1.36